# Bond dissociation enthalpies (computed, gas phase, 298.15 K, some bonds left out, ±0.02 eV)

## O=CNC(=O)O

bond,radicals formed,bond dissociation enthalpy (eV)
C-H,O=[C]NC(=O)O + [H] (hydrogen atom),4.222
C-N,[CH]=O (formyl radical) + [NH]C(=O)O,4.461
C-N,[NH]C=O + O=[C]O,4.648
C-O,O=[C]NC=O + [OH] (hydroxyl radical),4.781
O-H,[O]C(=O)NC=O + [H] (hydrogen atom),4.877
N-H,O=C[N]C(=O)O + [H] (hydrogen atom),5.148

## O=C(O)c1cocc1F

bond,radicals formed,bond dissociation enthalpy (eV)
C-O,O=[C]c1cocc1F + [OH] (hydroxyl radical),4.730
O-H,[O]C(=O)c1cocc1F + [H] (hydrogen atom),4.805
C-C,O=[C]O + Fc1[c]coc1,4.901
C-H,O=C(O)c1[c]occ1F + [H] (hydrogen atom),5.245
C-H,O=C(O)c1co[c]c1F + [H] (hydrogen atom),5.308
C-F,O=C(O)c1[c]coc1 + [F] (fluorine atom),5.472

## CC(=O)N1CCNCC1

bond,radicals formed,bond dissociation enthalpy (eV)
C-C,[CH3] (methyl radical) + O=[C]N1CCNCC1,3.725
C-N,C[C]=O (acetyl radical) + C1CNCC[N]1,3.929
C-H,CC(=O)N1C[CH]NCC1 + [H] (hydrogen atom),4.015
C-H,CC(=O)N1[CH]CNCC1 + [H] (hydrogen atom),4.038
N-H,CC(=O)N1CC[N]CC1 + [H] (hydrogen atom),4.140
C-H,[CH2]C(=O)N1CCNCC1 + [H] (hydrogen atom),4.301

## CSc1ccc2cc[nH]c2c1

bond,radicals formed,bond dissociation enthalpy (eV)
C-S,[CH3] (methyl radical) + [S]c1ccc2cc[nH]c2c1,2.784
C-S,C[S] + [c]1ccc2cc[nH]c2c1,3.734
N-H,CSc1ccc2c(c1)[N]C=C2 + [H] (hydrogen atom),3.893
C-H,[CH2]Sc1ccc2cc[nH]c2c1 + [H] (hydrogen atom),4.045
C-H,CSc1[c]cc2cc[nH]c2c1 + [H] (hydrogen atom),4.881
C-H,CSc1c[c]c2cc[nH]c2c1 + [H] (hydrogen atom),4.896
C-H,CSc1[c]c2[nH]ccc2cc1 + [H] (hydrogen atom),4.896
C-H,CSc1ccc2c[c][nH]c2c1 + [H] (hydrogen atom),5.169
C-H,CSc1ccc2[c]c[nH]c2c1 + [H] (hydrogen atom),5.187

## O=[N+]([O-])c1ccc2nc(CO)[nH]c2c1

bond,radicals formed,bond dissociation enthalpy (eV)
C-N,O=[N+][O-] + OCc1nc2cc[c]cc2[nH]1,3.263
C-O,[CH2]c1nc2ccc([N+](=O)[O-])cc2[nH]1 + [OH] (hydroxyl radical),3.593
C-H,O=[N+]([O-])c1ccc2nc([CH]O)[nH]c2c1 + [H] (hydrogen atom),3.639
N-H,O=[N+]([O-])c1ccc2c(c1)[N]C(CO)=N2 + [H] (hydrogen atom),4.411
O-H,[O]Cc1nc2ccc([N+](=O)[O-])cc2[nH]1 + [H] (hydrogen atom),4.580
C-C,O=[N+]([O-])c1ccc2n[c][nH]c2c1 + [CH2]O,4.634
C-H,O=[N+]([O-])c1c[c]c2nc(CO)[nH]c2c1 + [H] (hydrogen atom),4.996
C-H,O=[N+]([O-])c1[c]cc2nc(CO)[nH]c2c1 + [H] (hydrogen atom),5.013
C-H,O=[N+]([O-])c1[c]c2[nH]c(CO)nc2cc1 + [H] (hydrogen atom),5.037

## CCC(CCF)N=O

bond,radicals formed,bond dissociation enthalpy (eV)
C-N,CC[CH]CCF + [N]=O,1.744
C-C,[CH2]C (ethyl radical) + O=N[CH]CCF,2.566
C-C,CC[CH]N=O + [CH2]CF,2.602
C-H,CC[C](CCF)N=O + [H] (hydrogen atom),2.967
C-C,[CH2]C(CC)N=O + [CH2]F,3.890
C-H,CCC(C[CH]F)N=O + [H] (hydrogen atom),4.329
C-H,[CH2]CC(CCF)N=O + [H] (hydrogen atom),4.419
C-F,[CH2]CC(CC)N=O + [F] (fluorine atom),4.890